## Bond dissociation enthalpy by substituent (calculated, isolated molecules, 298.15 K, ±0.02 eV)

| substituent | molecule | product | bond dissociation enthalpy (eV) |
| --- | --- | --- | --- |
| 4-aminophenyl | Nc1ccc(NC(=S)NS)cc1 | Nc1ccc([N]C(=S)NS)cc1 + [H] | 3.795 |
| 4-cyanophenyl | N#Cc1ccc(NC(=S)NS)cc1 | N#Cc1ccc([N]C(=S)NS)cc1 + [H] | 4.030 |
| 4-nitrophenyl | O=[N+]([O-])c1ccc(NC(=S)NS)cc1 | O=[N+]([O-])c1ccc([N]C(=S)NS)cc1 + [H] | 4.052 |
| silyl | [SiH3]NC(=S)NS | [SiH3][N]C(=S)NS + [H] | 4.274 |
| H | NC(=S)NS | [NH]C(=S)NS + [H] | 4.321 |
| aminomethyl | NCNC(=S)NS | NC[N]C(=S)NS + [H] | 4.412 |

| substituent | molecule | product | bond dissociation enthalpy (eV) |
| --- | --- | --- | --- |
| 2-oxopropyl | CC(=O)CCSCc1cccs1 | CC(=O)CCS[CH]c1cccs1 + [H] | 3.564 |
| H | CSCc1cccs1 | CS[CH]c1cccs1 + [H] | 3.580 |
| trimethylsilyl | C[Si](C)(C)CSCc1cccs1 | C[Si](C)(C)CS[CH]c1cccs1 + [H] | 3.598 |
| carboxymethyl | O=C(O)CCSCc1cccs1 | O=C(O)CCS[CH]c1cccs1 + [H] | 3.622 |
| 4-fluorophenyl | Fc1ccc(CSCc2cccs2)cc1 | Fc1ccc(CS[CH]c2cccs2)cc1 + [H] | 3.661 |
| 4-pyridyl | c1csc(CSCc2ccncc2)c1 | [CH](SCc1ccncc1)c1cccs1 + [H] | 3.684 |